Bond dissociation enthalpy by substituent, computed (isolated molecules, 298.15 K, machine-learned potential, ±0.02 eV)

substituent,molecule,product,bond dissociation enthalpy (eV)
methyl,COC(=O)N1CCN(C)CC1,COC(=O)N1C[CH]N(C)CC1 + [H],4.042
hydroxymethyl,COC(=O)N1CCN(CO)CC1,COC(=O)N1C[CH]N(CO)CC1 + [H],4.072
hydroxy,COC(=O)N1CCN(O)CC1,COC(=O)N1C[CH]N(O)CC1 + [H],4.193
fluoro,COC(=O)N1CCN(F)CC1,COC(=O)N1C[CH]N(F)CC1 + [H],4.224
cyclopropyl,COC(=O)N1CCN(C2CC2)CC1,COC(=O)N1C[CH]N(C2CC2)CC1 + [H],4.061
cyano,COC(=O)N1CCN(C#N)CC1,COC(=O)N1C[CH]N(C#N)CC1 + [H],4.159
vinyl,C=CN1CCN(C(=O)OC)CC1,C=CN1[CH]CN(C(=O)OC)CC1 + [H],4.004
acetyl,COC(=O)N1CCN(C(C)=O)CC1,COC(=O)N1C[CH]N(C(C)=O)CC1 + [H],4.051

substituent,molecule,product,bond dissociation enthalpy (eV)
acetyl,CC(=O)c1cncc(O)c1,CC(=O)c1[c]c(O)cnc1 + [H],4.918
methylsulfonyl,CS(=O)(=O)c1cncc(O)c1,CS(=O)(=O)c1[c]c(O)cnc1 + [H],4.973
amino,Nc1cncc(O)c1,Nc1[c]c(O)cnc1 + [H],4.955
ethynyl,C#Cc1cncc(O)c1,C#Cc1[c]c(O)cnc1 + [H],4.959
cyclopropyl,Oc1cncc(C2CC2)c1,Oc1[c]c(C2CC2)cnc1 + [H],4.896
nitro,O=[N+]([O-])c1cncc(O)c1,O=[N+]([O-])c1[c]c(O)cnc1 + [H],5.035
carboxy,O=C(O)c1cncc(O)c1,O=C(O)c1[c]c(O)cnc1 + [H],4.964
H,Oc1cccnc1 (3-hydroxypyridine),Oc1[c]ccnc1 + [H],4.903

substituent,molecule,product,bond dissociation enthalpy (eV)
dimethylamino,CN(C)N1CCC(CO)CC1,CN(C)N1C[CH]C(CO)CC1 + [H],4.357
formyl,O=CN1CCC(CO)CC1,O=CN1C[CH]C(CO)CC1 + [H],4.366
acetoxy,CC(=O)ON1CCC(CO)CC1,CC(=O)ON1C[CH]C(CO)CC1 + [H],4.362
methyl,CN1CCC(CO)CC1,CN1C[CH]C(CO)CC1 + [H],4.361
methylthio,CSN1CCC(CO)CC1,CSN1C[CH]C(CO)CC1 + [H],4.365
phenyl,OCC1CCN(c2ccccc2)CC1,OCC1[CH]CN(c2ccccc2)CC1 + [H],4.232
hydroxy,OCC1CCN(O)CC1,OCC1[CH]CN(O)CC1 + [H],4.348
ethyl,CCN1CCC(CO)CC1,CCN1C[CH]C(CO)CC1 + [H],4.359